Conformers of CC(=O)[C@H]1CC[C@H](C[C@@]2(N(C)C)CC[C@H](/C=N\O)CC2)NC1 (calculated, gas phase, atoms numbered as in the SMILES, hydrogens last, machine-learned potential, ±0.1 kcal/mol):

conformer: shape, ΔE (kcal/mol)
1: C1-C2-C4-C5 87°; C6-C7-C8-C9 142°; C7-C8-C9-N10 -55°; C8-C9-N10-C11 -65°; C14-C15-C16-N17 152°, 0.00
2: C1-C2-C4-C5 -74°; C6-C7-C8-C9 152°; C7-C8-C9-N10 168°; C8-C9-N10-C11 58°; C14-C15-C16-N17 84°, 0.92
3: C1-C2-C4-C5 -81°; C6-C7-C8-C9 156°; C7-C8-C9-N10 172°; C8-C9-N10-C11 -72°; C14-C15-C16-N17 82°, 1.39
4: C1-C2-C4-C5 60°; C6-C7-C8-C9 66°; C7-C8-C9-N10 42°; C8-C9-N10-C11 -173°; C14-C15-C16-N17 -56°, 1.60
5: C1-C2-C4-C5 67°; C6-C7-C8-C9 174°; C7-C8-C9-N10 -55°; C8-C9-N10-C11 -49°; C14-C15-C16-N17 84°, 1.97